Computed conformers of CSc1cccc(-c2ccco2)c1 (isolated molecules, atoms numbered as in the SMILES, hydrogens last, from a machine-learned potential, ±0.004 eV)

| conformer | shape | energy above the lowest (eV) |
| --- | --- | --- |
| 1 | C1-S2-C3-C4 -179°; C6-C7-C8-C9 5° | 0.000 |
| 2 | C1-S2-C3-C4 -1°; C6-C7-C8-C9 -179° | 0.012 |
| 3 | C1-S2-C3-C4 -118°; C6-C7-C8-C9 -175° | 0.055 |
| 4 | C1-S2-C3-C4 64°; C6-C7-C8-C9 1° | 0.058 |